Distorted molecules, calculated positions (pm), displacements from the relaxed shape (pm), forces (nN, ±0.014) and work on the way back, half of force times distance (zJ). Atoms in the order of the SMILES, hydrogens last

**N[C@@H]1C[C@@H]1/C=C/C(=O)O**

atom x y z dx dy dz Fx Fy Fz work
N1 3.6 182.9 164.2 -2.4 -1.4 -0.6 1.716 1.528 1.088 3
C2 -47.7 55.6 193.8 -1.6 1.1 -3.2 -0.709 -2.740 1.285 3
C3 51.2 -57.5 208.8 -1.6 -1.1 1.0 -2.495 1.055 -1.568 -1
C4 -43.9 -56.0 87.9 -2.5 -4.4 -0.8 3.253 3.482 0.114 12
C5 11.6 -20.4 -44.7 -1.4 -1.1 -1.5 1.768 1.329 1.127 3
C6 -26.2 -75.0 -159.8 2.5 1.1 -3.0 -2.575 -1.922 2.000 7
C7 31.1 -34.9 -284.7 -0.8 3.1 0.5 -0.362 -1.826 -1.024 3
O8 121.3 40.1 -303.3 0.2 -1.4 -1.5 1.811 2.172 -0.197 1
O9 -25.6 -104.3 -384.9 -0.4 0.1 3.5 0.889 0.916 -3.875 7
H10 40.8 228.3 249.6 0.3 -2.1 1.8 -0.696 -0.643 -1.530 1
H11 -64.4 243.3 121.9 1.0 0.1 -2.3 -0.358 0.328 -0.094 0
H12 -132.3 48.2 263.4 0.6 0.1 1.6 0.190 0.042 -0.629 0
H13 149.8 -31.2 186.9 -5.9 -0.8 -1.2 2.177 0.372 -0.421 6
H14 36.5 -133.2 281.1 -0.1 0.8 0.3 -0.294 -0.775 0.985 0
H15 -124.0 -120.9 90.1 -1.4 1.9 0.4 -2.341 -2.083 -0.046 0
H16 93.2 57.0 -49.1 1.9 1.6 -0.8 -1.580 -1.283 0.320 3
H17 -104.1 -154.5 -159.2 2.8 -3.7 -0.2 1.068 1.208 -0.389 1
H18 19.6 -71.1 -469.6 -0.7 2.5 -1.8 -1.462 -1.162 2.851 4

Sum of the work: 54 zJ. Energy above the relaxed shape: 54 zJ

**COC(=O)[C@@H](N)CC=O**

atom x y z dx dy dz Fx Fy Fz work
C1 50.7 247.4 -81.3 -2.7 -9.6 -5.8 4.990 4.594 9.107 55
O2 71.4 125.1 -18.5 1.5 -1.8 -0.8 -2.632 -3.660 2.157 0
C3 -45.1 71.3 44.9 -3.6 -5.6 6.6 -0.455 4.654 -4.553 27
O4 -150.0 135.3 36.2 -4.1 -1.0 -7.2 3.105 -2.749 1.329 10
C5 -21.2 -65.8 103.9 -3.7 -5.7 3.1 4.540 4.400 0.094 21
N6 -138.7 -133.4 122.5 1.5 0.3 -1.8 -9.166 -1.042 2.315 9
C7 86.6 -144.1 24.8 5.6 0.3 3.7 -1.933 -0.062 -2.055 9
C8 34.4 -167.7 -125.4 -3.2 1.0 -5.0 9.379 -3.497 7.120 35
O9 -60.6 -118.7 -165.8 2.5 4.0 3.0 -7.227 3.234 -4.038 9
H10 148.4 275.4 -115.3 -2.1 -8.2 0.6 0.423 0.138 -1.224 1
H11 30.0 328.0 4.8 7.6 -0.2 4.3 0.149 -2.372 -2.979 6
H12 -22.6 254.1 -147.0 -1.0 0.5 7.0 -5.180 -0.286 -4.933 15
H13 24.6 -36.7 200.9 -3.9 2.8 3.0 -0.356 -0.909 -0.306 1
H14 -198.3 -139.0 36.3 -9.0 4.0 0.2 2.022 0.047 1.240 9
H15 -211.6 -78.5 187.8 -10.6 0.0 4.5 4.131 -2.339 -2.637 28
H16 94.9 -240.3 76.5 2.1 1.1 6.5 0.503 0.031 -0.508 1
H17 185.4 -94.2 12.1 5.7 3.9 -5.4 -1.282 -0.428 0.774 7
H18 108.9 -233.1 -177.3 4.4 -0.8 3.6 -1.012 0.247 -0.903 4

Sum of the work: 245 zJ. Energy above the relaxed shape: 249 zJ